**Bonds broken and formed, computed (gas phase, 298.15 K, bond dissociation enthalpies in kJ/mol, machine-learned potential, ±1.9 kJ/mol)**

CN(C)CC=CBr + water (O) → OC=CBr + trimethylamine (CN(C)C): ΔH 33.1 kJ/mol
  broken: C-C in CN(C)CC=CBr 385.6, O-H in water (O) 496.4
  formed: C-O in OC=CBr 462.1, C-H in trimethylamine (CN(C)C) 386.8